Electron affinities of radicals, calculated (isolated molecules, 298.15 K, from a machine-learned potential, ±0.4 kcal/mol)

| radical | anion | electron affinity (kcal/mol) |
| --- | --- | --- |
| NC1CC[N]1 | NC1CC[N-]1 | 19.2 |
| N#C[C]1CCN1 | N#C[C-]1CCN1 | 19.9 |
| Nc1ccc(C2CC[N]2)cc1 | Nc1ccc(C2CC[N-]2)cc1 | 20.4 |
| O=C(O)[C]1CCN1 | O=C(O)[C-]1CCN1 | 21.9 |
| O=C[C]1CCN1 | O=C[C-]1CCN1 | 23.1 |
| OC1CC[N]1 | OC1CC[N-]1 | 26.3 |
| Clc1ccc(C2CC[N]2)cc1 | Clc1ccc(C2CC[N-]2)cc1 | 26.7 |
| [NH]C1CCN1 | [NH-]C1CCN1 | 28.0 |
| O=CC1CC[N]1 | O=CC1CC[N-]1 | 28.3 |
| FC(F)(F)C1CC[N]1 | FC(F)(F)C1CC[N-]1 | 28.8 |
| N#CC1CC[N]1 | N#CC1CC[N-]1 | 32.8 |
| [NH]c1ccc(C2CCN2)cc1 | [NH-]c1ccc(C2CCN2)cc1 | 37.5 |
| O=C(O)[CH]C1CCN1 | O=C(O)[CH-]C1CCN1 | 44.5 |
| [O]C1CCN1 | [O-]C1CCN1 | 49.9 |
| [O]C(=O)CC1CCN1 | O=C([O-])CC1CCN1 | 81.7 |
| [O]C(=O)C1CCN1 | O=C([O-])C1CCN1 | 83.7 |